Isomers (calculated, gas phase, 298.15 K):

**C8H6BrN5O4 (±0.3 kcal/mol)**

isomer	enthalpy above the lowest of these (kcal/mol)
COc1nc2nonc2c(Br)c1/C=N\O/C=N\O	0.0
COc1nc2nonc2c(Br)c1/C=N/O/C=N\O	0.4
COc1nc2nonc2c(Br)c1/C=N/O/C=N/O	2.3
COc1nc2nonc2c(Br)c1/C=N\O/C=N/O	2.4

**C10H10BNO2 (±0.2 kcal/mol)**

isomer	enthalpy above the lowest of these (kcal/mol)
N#Cc1ccc(/C=C/CB(O)O)cc1	0.0
N#Cc1ccc(/C=C\CB(O)O)cc1	1.5

**C9H9NO5 (±0.7 kcal/mol)**

isomer	enthalpy above the lowest of these (kcal/mol)
NC(=O)CC(=O)OC(=O)Cc1ccco1	0.0
CC(=O)O/C=N\OC(=O)Cc1ccco1	54.2
O=C(O)[C@H](CO)c1ccc([N+](=O)[O-])cc1	59.5
O=C(OCCO)c1cccc([N+](=O)[O-])c1	67.2
O=C[C@H](O)[C@H](O)c1ccc([N+](=O)[O-])cc1	78.7
O=C(COc1ccccc1)OC[N+](=O)[O-]	79.4
Cc1ccc(CC(=O)OO[N+](=O)[O-])cc1	143.1
O=C(CCc1ccccc1)OO[N+](=O)[O-]	143.8

**C7H13NOS (±0.2 kcal/mol)**

isomer	enthalpy above the lowest of these (kcal/mol)
CN(C)[C@H]1CC[C@@H](S)C1=O	0.0
CN(C)[C@H]1CC[C@H](S)C1=O	0.6

**C9H13NO2 (±0.2 kcal/mol)**

isomer	enthalpy above the lowest of these (kcal/mol)
C=CC(C=C)O/C=C\NC(C)=O	0.0
C=CC(C=C)O/C=C/NC(C)=O	3.6

**C12H14N4 (±0.3 kcal/mol)**

isomer	enthalpy above the lowest of these (kcal/mol)
C[C@H](C#Cc1cc[nH]n1)[C@H](C)c1ccn[nH]1	0.0
C[C@@H](C#Cc1cc[nH]n1)[C@H](C)c1ccn[nH]1	0.8